Calculated conformers (isolated molecules, atoms numbered as in the SMILES, hydrogens last, ±0.4 kJ/mol)

C=C/C=N/OC(=O)C[C@H]1CO1

conformer: shape, ΔE (kJ/mol)
1: C1-C2-C3-N4 -180°; C3-N4-O5-C6 180°; N4-O5-C6-O7 -180°; O5-C6-C8-C9 -179°; C6-C8-C9-C10 94°, 0.0
2: C1-C2-C3-N4 179°; C3-N4-O5-C6 177°; N4-O5-C6-O7 -2°; O5-C6-C8-C9 177°; C6-C8-C9-C10 95°, 1.1
3: C1-C2-C3-N4 180°; C3-N4-O5-C6 170°; N4-O5-C6-O7 -5°; O5-C6-C8-C9 151°; C6-C8-C9-C10 -154°, 2.1
4: C1-C2-C3-N4 -180°; C3-N4-O5-C6 176°; N4-O5-C6-O7 -3°; O5-C6-C8-C9 158°; C6-C8-C9-C10 -153°, 2.1
5: C1-C2-C3-N4 179°; C3-N4-O5-C6 177°; N4-O5-C6-O7 179°; O5-C6-C8-C9 77°; C6-C8-C9-C10 86°, 2.9

CC(=O)C/C(C[SiH3])=N/O

1: C1-C2-C4-C5 -87°; C2-C4-C5-C6 -72°; C4-C5-C6-Si7 -92°; C5-N8-O9-H20 -179°, 0.0
2: C1-C2-C4-C5 81°; C2-C4-C5-C6 61°; C4-C5-C6-Si7 -102°; C5-N8-O9-H20 179°, 1.9
3: C1-C2-C4-C5 -172°; C2-C4-C5-C6 -70°; C4-C5-C6-Si7 -91°; C5-N8-O9-H20 179°, 2.9

CC(=O)C/C(C[SiH3])=N\O

1: C1-C2-C4-C5 -145°; C2-C4-C5-C6 -105°; C4-C5-C6-Si7 66°; C5-N8-O9-H20 -179°, 0.0
2: C1-C2-C4-C5 -91°; C2-C4-C5-C6 -81°; C4-C5-C6-Si7 -81°; C5-N8-O9-H20 177°, 1.3
3: C1-C2-C4-C5 -74°; C2-C4-C5-C6 -74°; C4-C5-C6-Si7 102°; C5-N8-O9-H20 176°, 5.9
4: C1-C2-C4-C5 26°; C2-C4-C5-C6 -115°; C4-C5-C6-Si7 -75°; C5-N8-O9-H20 180°, 6.6

CC(C)[C@H]1CCS[C@H](NS(=O)(=O)c2ocnc2O)CC1

1: C1-C2-C4-C5 159°; S7-C8-N9-S10 132°; C8-N9-S10-O11 51°; N9-S10-C13-O14 -67°; N16-C17-O18-H36 -178°; hydrogen bond O18-H···O11 1.99 Å, 0.0
2: C1-C2-C4-C5 43°; S7-C8-N9-S10 91°; C8-N9-S10-O11 -175°; N9-S10-C13-O14 74°; N16-C17-O18-H36 176°; hydrogen bond O18-H···O11 2.03 Å, 4.3
3: C1-C2-C4-C5 159°; S7-C8-N9-S10 157°; C8-N9-S10-O11 -6°; N9-S10-C13-O14 -68°; N16-C17-O18-H36 -178°; hydrogen bond O18-H···O12 1.99 Å, 6.6
4: C1-C2-C4-C5 -71°; S7-C8-N9-S10 160°; C8-N9-S10-O11 -35°; N9-S10-C13-O14 -78°; N16-C17-O18-H36 -174°; hydrogen bond O18-H···O12 1.98 Å, 11.6
5: C1-C2-C4-C5 -67°; S7-C8-N9-S10 92°; C8-N9-S10-O11 -175°; N9-S10-C13-O14 -70°; N16-C17-O18-H36 -3°, 12.9

CC(C)c1cccc(C(=O)NCC(C)(C)C)c1

1: C1-C2-C4-C5 -116°; C7-C8-C9-O10 -158°; C8-C9-N11-C12 178°; C9-N11-C12-C13 -99°; N11-C12-C13-C14 -62°, 0.0
2: C1-C2-C4-C5 -117°; C7-C8-C9-O10 153°; C8-C9-N11-C12 -179°; C9-N11-C12-C13 98°; N11-C12-C13-C14 179°, 0.1
3: C1-C2-C4-C5 -58°; C7-C8-C9-O10 -154°; C8-C9-N11-C12 180°; C9-N11-C12-C13 102°; N11-C12-C13-C14 -58°, 0.5
4: C1-C2-C4-C5 62°; C7-C8-C9-O10 -153°; C8-C9-N11-C12 178°; C9-N11-C12-C13 -98°; N11-C12-C13-C14 60°, 0.6
5: C1-C2-C4-C5 -115°; C7-C8-C9-O10 28°; C8-C9-N11-C12 178°; C9-N11-C12-C13 -98°; N11-C12-C13-C14 61°, 1.1

CC(=O)CC(=S)C[Si](C)(C)C

1: C1-C2-C4-C5 92°; C2-C4-C5-S6 -101°; C4-C5-C7-Si8 92°; C5-C7-Si8-C9 -175°, 0.0
2: C1-C2-C4-C5 92°; C2-C4-C5-S6 -110°; C4-C5-C7-Si8 -113°; C5-C7-Si8-C9 160°, 4.8
3: C1-C2-C4-C5 -165°; C2-C4-C5-S6 105°; C4-C5-C7-Si8 -93°; C5-C7-Si8-C9 170°, 6.2